**Calculated isomers (gas phase, 298.15 K, ±0.3 kcal/mol)**

C10H10N2:

{"isomer": "C=Cc1cc(C=C)nc(C=C)n1", "enthalpy_above_the_lowest_of_these_kcal_per_mol": 35.1}
{"isomer": "C=CCc1ncccc1CC#N", "enthalpy_above_the_lowest_of_these_kcal_per_mol": 22.5}
{"isomer": "N#CC/C=C/c1cccc(N)c1", "enthalpy_above_the_lowest_of_these_kcal_per_mol": 14.2}
{"isomer": "C=Cc1cc2cccc(N)c2[nH]1", "enthalpy_above_the_lowest_of_these_kcal_per_mol": 5.4}
{"isomer": "NCc1cnc2ccccc2c1", "enthalpy_above_the_lowest_of_these_kcal_per_mol": 0.0}

C8H7FN6O3:

{"isomer": "NC(=O)N(O/C=C/n1ccnc1)c1nc(F)no1", "enthalpy_above_the_lowest_of_these_kcal_per_mol": 0.2}
{"isomer": "NC(=O)N(O/C=C\\n1ccnc1)c1nc(F)no1", "enthalpy_above_the_lowest_of_these_kcal_per_mol": 0.0}

C13H17F4NO6:

{"isomer": "C=C[C@@]1(CCO)O[C@@H]2O[C@@H]2[C@@](F)(OC(F)(F)F)[C@@]1(O)NCC(C)=O", "enthalpy_above_the_lowest_of_these_kcal_per_mol": 0.3}
{"isomer": "C=C[C@@]1(CCO)O[C@@H]2O[C@@H]2[C@](F)(OC(F)(F)F)[C@]1(O)NCC(C)=O", "enthalpy_above_the_lowest_of_these_kcal_per_mol": 0.0}